Computed positions (Å) and forces (eV/Å, ±0.009), one bond to hydrogen stretched or pressed. Atoms in the order of the SMILES, hydrogens last

| molecule | bond | relaxed length (Å) | length (Å) | force on H, away from its neighbour (eV/Å) | energy above the relaxed shape (eV) |
| --- | --- | --- | --- | --- | --- |
| Cc1ccc([C@H](N)C(=O)NCC(=O)O)cc1 | C6–H22 | 1.093 | 0.962 | 6.209 | 0.356 |
| C=C[C@H](OC/C=C\CCO)N(C)C | C9–H24 | 1.088 | 1.197 | -2.616 | 0.158 |

## Cc1ccc([C@H](N)C(=O)NCC(=O)O)cc1

atom x y z Fx Fy Fz
C1 -2.541 -2.042 3.397 -0.047 -0.003 0.017
C2 -1.924 -1.682 2.076 -0.010 0.014 -0.028
C3 -2.711 -1.194 1.031 0.025 -0.012 -0.006
C4 -2.144 -0.834 -0.183 0.017 -0.009 -0.017
C5 -0.769 -0.952 -0.386 0.090 0.021 0.118
C6 -0.168 -0.506 -1.701 3.982 0.781 4.289
N7 1.079 -1.214 -1.972 0.122 -0.067 -0.011
C8 0.071 1.003 -1.617 0.146 -0.004 0.133
O9 -0.836 1.803 -1.778 -0.040 -0.007 -0.033
N10 1.333 1.364 -1.315 -0.015 0.035 -0.012
C11 1.666 2.742 -1.106 0.022 0.009 -0.001
C12 3.143 2.869 -0.861 -0.040 0.041 0.001
O13 3.922 1.954 -0.829 0.030 -0.030 0.001
O14 3.496 4.150 -0.674 -0.012 -0.009 -0.007
C15 0.024 -1.434 0.652 -0.023 0.004 -0.019
C16 -0.552 -1.799 1.865 -0.020 0.006 -0.009
H17 -1.894 -2.706 3.966 0.011 -0.007 0.003
H18 -3.503 -2.537 3.259 0.029 0.013 0.003
H19 -2.715 -1.149 3.999 0.002 -0.011 -0.007
H20 -3.780 -1.098 1.170 -0.005 -0.001 0.005
H21 -2.766 -0.447 -0.979 -0.010 0.010 0.002
H22 -0.834 -0.615 -2.386 -4.265 -0.769 -4.447
H23 1.358 -1.077 -2.936 -0.010 -0.006 0.009
H24 0.946 -2.208 -1.838 0.003 0.020 -0.006
H25 2.039 0.653 -1.197 -0.001 -0.012 0.000
H26 1.393 3.354 -1.967 0.000 -0.011 0.002
H27 1.132 3.163 -0.251 -0.002 0.006 0.000
H28 4.449 4.154 -0.520 0.012 0.001 0.005
H29 1.093 -1.524 0.514 -0.006 0.005 -0.004
H30 0.077 -2.177 2.660 0.013 -0.009 0.017

## C=C[C@H](OC/C=C\CCO)N(C)C

atom x y z Fx Fy Fz
C1 -0.967 -1.465 1.879 -0.024 -0.002 0.013
C2 -1.883 -0.576 1.504 0.001 0.004 0.002
C3 -1.683 0.497 0.468 -0.014 -0.021 0.020
O4 -0.526 0.278 -0.350 0.017 -0.021 -0.027
C5 -0.686 -0.749 -1.328 0.048 0.032 0.003
C6 0.379 -0.549 -2.359 -0.011 -0.005 0.030
C7 1.591 -1.113 -2.332 -0.003 0.040 -0.007
C8 2.134 -2.035 -1.283 0.040 -0.059 0.068
C9 2.924 -1.260 -0.227 1.149 -1.465 1.368
O10 2.093 -0.535 0.653 0.102 -0.082 0.003
N11 -1.622 1.793 1.071 -0.015 0.034 -0.033
C12 -1.732 2.863 0.092 -0.003 -0.003 0.054
C13 -0.463 1.996 1.930 0.007 -0.023 0.004
H14 -1.195 -2.195 2.644 0.003 0.006 -0.011
H15 0.028 -1.467 1.457 0.020 -0.002 -0.007
H16 -2.864 -0.569 1.965 0.000 0.001 -0.001
H17 -2.555 0.498 -0.199 0.008 0.004 0.002
H18 -1.676 -0.662 -1.782 -0.025 0.002 -0.006
H19 -0.618 -1.731 -0.856 -0.002 -0.015 0.005
H20 0.156 0.161 -3.146 0.001 -0.005 -0.004
H21 2.289 -0.831 -3.112 0.003 -0.004 0.000
H22 2.799 -2.762 -1.750 -0.002 -0.003 -0.001
H23 1.341 -2.588 -0.779 -0.002 -0.008 0.002
H24 3.541 -2.024 0.458 -1.337 1.673 -1.503
H25 3.643 -0.598 -0.721 0.047 -0.070 0.080
H26 1.419 -0.055 0.154 -0.009 -0.013 -0.021
H27 -1.832 3.812 0.615 -0.001 -0.009 -0.010
H28 -2.623 2.711 -0.515 -0.013 -0.002 -0.012
H29 -0.860 2.919 -0.569 0.018 0.004 -0.016
H30 -0.380 1.181 2.642 0.002 0.006 0.000
H31 0.473 2.060 1.363 -0.003 -0.005 0.001
H32 -0.596 2.927 2.479 -0.005 0.011 0.005